**Calculated reaction thermochemistry (gas phase, 298.15 K, machine-learned potential, ±0.03 eV)**

| reaction | heat of reaction (eV) | Gibbs energy of reaction (eV) |
| --- | --- | --- |
| C#CCN=CCCC + methane, C -> C#CCN=CC + propane, CCC | 0.109 | 0.040 |
| C#CCN=CCCC + methane, C -> acetylene, C#C + CCCC=NCC | 0.176 | 0.175 |
| COCCCCC(C)(C)C + chlorine, ClCl -> COCC(Cl)CCC(C)(C)C + hydrogen chloride, Cl | -1.364 | -1.331 |
| COCCCCC(C)(C)C + methane, C -> neopentane, CC(C)(C)C + CCCCOC | 0.066 | 0.029 |